**Bond lengths and angles, calculated (gas phase, atoms numbered as in the SMILES, hydrogens last)**

CN1[C@H]2CCC[C@@H](/C=N\O)[C@@H]2[C@@H]2CC[C@H]21

bond: length (Å)
- C1-N2: 1.451
- N2-C3: 1.486
- C3-C4: 1.510
- C4-C5: 1.538
- C5-C6: 1.536
- C6-C7: 1.541
- C7-C8: 1.494
- C8=N9: 1.276
- N9-O10: 1.408
- C7-C11: 1.526
- C11-C12: 1.535
- C12-C13: 1.555
- C13-C14: 1.576
- C14-C15: 1.547
- C15-N2: 1.459
- C11-C3: 1.554
- C15-C12: 1.496
- C1-H16: 1.089
- C1-H17: 1.102
- C1-H18: 1.088
- C3-H19: 1.108
- C4-H20: 1.092
- C4-H21: 1.091
- C5-H22: 1.091
- C5-H23: 1.093
- C6-H24: 1.095
- C6-H25: 1.092
- C7-H26: 1.090
- C8-H27: 1.085
- O10-H28: 0.959
- C11-H29: 1.095
- C12-H30: 1.093
- C13-H31: 1.086
- C13-H32: 1.088
- C14-H33: 1.088
- C14-H34: 1.087
- C15-H35: 1.107

angle: value (degrees)
- C1-N2-C3: 111.3
- C1-N2-C15: 113.5
- C3-N2-C15: 96.3
- N2-C3-C4: 121.0
- N2-C3-C11: 107.1
- C4-C3-C11: 109.6
- C3-C4-C5: 106.0
- C4-C5-C6: 114.4
- C5-C6-C7: 114.2
- C6-C7-C8: 110.4
- C6-C7-C11: 105.9
- C8-C7-C11: 111.0
- C7-C8-N9: 128.0
- C8-N9-O10: 111.7

C[N@]1[C@H]2CCC[C@H](C(=O)[C@H]3CNc4cncnc43)[C@@]21C(=O)O

bond: length (Å)
- C1-N2: 1.457
- N2-C3: 1.444
- C3-C4: 1.499
- C4-C5: 1.575
- C5-C6: 1.559
- C6-C7: 1.559
- C7-C8: 1.508
- C8=O9: 1.212
- C8-C10: 1.533
- C10-C11: 1.549
- C11-N12: 1.475
- N12-C13: 1.393
- C13:C14: 1.385
- C14:N15: 1.338
- N15:C16: 1.329
- C16:N17: 1.344
- N17:C18: 1.323
- C7-C19: 1.536
- C19-C20: 1.514
- C20=O21: 1.205
- C20-O22: 1.332
- C19-N2: 1.488
- C19-C3: 1.495
- C18-C10: 1.507
- C18:C13: 1.394
- C1-H23: 1.093
- C1-H24: 1.087
- C1-H25: 1.088
- C3-H26: 1.090
- C4-H27: 1.089
- C4-H28: 1.089
- C5-H29: 1.089
- C5-H30: 1.088
- C6-H31: 1.090
- C6-H32: 1.091
- C7-H33: 1.090
- C10-H34: 1.088
- C11-H35: 1.087
- C11-H36: 1.093
- N12-H37: 1.007
- C14-H38: 1.082
- C16-H39: 1.081
- O22-H40: 0.981

angle: value (degrees)
- C1-N2-C3: 117.0
- C1-N2-C19: 122.1
- C3-N2-C19: 61.3
- N2-C3-C4: 138.0
- N2-C3-C19: 60.8
- C4-C3-C19: 112.5
- C3-C4-C5: 100.8
- C4-C5-C6: 115.8
- C5-C6-C7: 115.7
- C6-C7-C8: 114.3
- C6-C7-C19: 105.4
- C8-C7-C19: 112.2
- C7-C8-O9: 123.3
- C7-C8-C10: 117.6